**Conformers, computed (isolated molecules, atoms numbered as in the SMILES, hydrogens last, machine-learned potential, ±0.4 kJ/mol)**

CCN1CCO[C@H](CN)C1

| conformer | shape | energy above the lowest (kJ/mol) |
| --- | --- | --- |
| 1 | C1-C2-N3-C4 -68°; O6-C7-C8-N9 58°; C7-C8-N9-H23 -54°; C2 on N3 equatorial; C8 on C7 equatorial | 0.00 |
| 2 | C1-C2-N3-C4 -172°; O6-C7-C8-N9 59°; C7-C8-N9-H23 63°; C2 on N3 equatorial; C8 on C7 equatorial | 0.05 |
| 3 | C1-C2-N3-C4 -172°; O6-C7-C8-N9 -63°; C7-C8-N9-H23 177°; C2 on N3 equatorial; C8 on C7 equatorial | 1.98 |
| 4 | C1-C2-N3-C4 -68°; O6-C7-C8-N9 -63°; C7-C8-N9-H23 177°; C2 on N3 equatorial; C8 on C7 equatorial | 2.00 |
| 5 | C1-C2-N3-C4 -67°; O6-C7-C8-N9 -57°; C7-C8-N9-H23 52°; C2 on N3 equatorial; C8 on C7 equatorial | 3.17 |

CCN1CCO[C@H](Cc2ccccc2)C1

| conformer | shape | energy above the lowest (kJ/mol) |
| --- | --- | --- |
| 1 | C1-C2-N3-C4 -171°; O6-C7-C8-C9 172°; C7-C8-C9-C10 -75°; C2 on N3 equatorial; C8 on C7 equatorial | 0.00 |
| 2 | C1-C2-N3-C4 -67°; O6-C7-C8-C9 69°; C7-C8-C9-C10 99°; C2 on N3 equatorial; C8 on C7 equatorial | 2.57 |
| 3 | C1-C2-N3-C4 -172°; O6-C7-C8-C9 -72°; C7-C8-C9-C10 -108°; C2 on N3 equatorial; C8 on C7 equatorial | 3.05 |
| 4 | C1-C2-N3-C4 -69°; O6-C7-C8-C9 -71°; C7-C8-C9-C10 -108°; C2 on N3 equatorial; C8 on C7 equatorial | 3.11 |
| 5 | C1-C2-N3-C4 63°; O6-C7-C8-C9 -70°; C7-C8-C9-C10 -107°; C2 on N3 equatorial; C8 on C7 equatorial | 8.03 |

CCN1CCO[C@H](N(C)C)C1

| conformer | shape | energy above the lowest (kJ/mol) |
| --- | --- | --- |
| 1 | C1-C2-N3-C4 -67°; O6-C7-N8-C9 68°; C2 on N3 equatorial; N8 on C7 equatorial | 0.00 |
| 2 | C1-C2-N3-C4 65°; O6-C7-N8-C9 -57°; C2 on N3 equatorial; N8 on C7 equatorial | 5.33 |
| 3 | C1-C2-N3-C4 169°; O6-C7-N8-C9 -166°; C2 on N3 equatorial; N8 on C7 axial | 8.93 |
| 4 | C1-C2-N3-C4 -68°; O6-C7-N8-C9 -178°; C2 on N3 equatorial; N8 on C7 equatorial | 9.82 |
| 5 | C1-C2-N3-C4 -171°; O6-C7-N8-C9 -178°; C2 on N3 equatorial; N8 on C7 equatorial | 10.03 |

CCN1CCO[C@H](O)C1

| conformer | shape | energy above the lowest (kJ/mol) |
| --- | --- | --- |
| 1 | C1-C2-N3-C4 69°; O6-C7-O8-H20 -89°; C2 on N3 equatorial; O8 on C7 axial; hydrogen bond O8-H···N3 2.27 Å | 0.00 |
| 2 | C1-C2-N3-C4 -64°; O6-C7-O8-H20 -88°; C2 on N3 equatorial; O8 on C7 axial; hydrogen bond O8-H···N3 2.25 Å | 4.33 |
| 3 | C1-C2-N3-C4 -67°; O6-C7-O8-H20 54°; C2 on N3 equatorial; O8 on C7 equatorial | 6.36 |
| 4 | C1-C2-N3-C4 -171°; O6-C7-O8-H20 53°; C2 on N3 equatorial; O8 on C7 equatorial | 6.46 |
| 5 | C1-C2-N3-C4 -170°; O6-C7-O8-H20 -52°; C2 on N3 equatorial; O8 on C7 equatorial | 7.66 |

CCN1CCO[C@H](OC(C)=O)C1

| conformer | shape | energy above the lowest (kJ/mol) |
| --- | --- | --- |
| 1 | C1-C2-N3-C4 171°; O6-C7-O8-C9 157°; C7-O8-C9-C10 -178°; C2 on N3 equatorial; O8 on C7 axial | 0.00 |
| 2 | C1-C2-N3-C4 67°; O6-C7-O8-C9 157°; C7-O8-C9-C10 -179°; C2 on N3 equatorial; O8 on C7 axial | 0.30 |
| 3 | C1-C2-N3-C4 -68°; O6-C7-O8-C9 83°; C7-O8-C9-C10 -176°; C2 on N3 equatorial; O8 on C7 equatorial | 2.64 |
| 4 | C1-C2-N3-C4 -63°; O6-C7-O8-C9 157°; C7-O8-C9-C10 -178°; C2 on N3 equatorial; O8 on C7 axial | 5.50 |
| 5 | C1-C2-N3-C4 -171°; O6-C7-O8-C9 155°; C7-O8-C9-C10 -178°; C2 on N3 equatorial; O8 on C7 equatorial | 6.07 |

CN(C)[C@H]1CN(Br)CCO1

| conformer | shape | energy above the lowest (kJ/mol) |
| --- | --- | --- |
| 1 | C1-N2-C4-C5 -66°; N2 on C4 equatorial; Br7 on N6 equatorial | 0.00 |
| 2 | C1-N2-C4-C5 169°; N2 on C4 equatorial; Br7 on N6 axial | 6.80 |
| 3 | C1-N2-C4-C5 -180°; N2 on C4 equatorial; Br7 on N6 equatorial | 10.72 |
| 4 | C1-N2-C4-C5 59°; N2 on C4 equatorial; Br7 on N6 axial | 16.90 |
| 5 | C1-N2-C4-C5 -55°; N2 on C4 equatorial; Br7 on N6 axial | 20.16 |